**Tautomeric equilibria, calculated (gas phase, 298.15 K, ±0.018 eV)**

tautomer A: tautomer B; ΔH (A to B) (eV); ΔG (A to B) (eV); B at equilibrium (%)
- C=C(O)ON=CC#CC: CC#CC=NOC(C)=O; -0.957; -0.964; >99
- C#CCOC(O)=COC: C#CCOC(=O)COC; -1.079; -1.084; >99
- CC(C)C=C(O)N=[N+]=[N-]: CC(C)CC(=O)N=[N+]=[N-]; -0.917; -0.902; >99
- C#CCCCNC(=C)O: C#CCCCNC(C)=O; -1.124; -1.139; >99
- C#CCCCN=C(C)O: C#CCCCNC(C)=O; -0.540; -0.562; >99